Distorted molecules, calculated positions (Å) and forces (kcal/mol/Å, ±0.2). Atoms in the order of the SMILES, hydrogens last

O=[N+]([O-])NCCc1ccccc1:

Energy above the relaxed shape: 10.1 kcal/mol

atom  x (Å)   y (Å)   z (Å)   Fx (kcal/mol/Å)  Fy (kcal/mol/Å)  Fz (kcal/mol/Å)
O1    3.148   0.890   0.986   -2.2             -22.6            0.6
N2    2.773   -0.278  0.872   22.0             -23.4            82.8
O3    2.912   -1.206  1.764   -5.2             55.6             -54.1
N4    2.167   -0.602  -0.262  -12.3            -57.7            -7.0
C5    1.184   -1.711  -0.223  47.5             -20.3            -7.4
C6    0.011   -1.441  0.637   -33.3            -14.6            12.0
C7    -0.724  -0.232  0.178   -33.9            1.3              -19.7
C8    -1.658  -0.301  -0.902  29.8             41.3             33.7
C9    -2.268  0.866   -1.363  10.0             -22.5            11.7
C10   -2.011  2.080   -0.753  -2.9             29.1             -5.6
C11   -1.101  2.166   0.302   -21.8            -19.4            -10.3
C12   -0.520  0.997   0.779   5.5              12.2             -8.8
H13   1.818   0.209   -0.657  -13.7            44.7             -23.7
H14   0.919   -1.882  -1.272  -1.3             2.5              5.2
H15   1.729   -2.603  0.142   -6.2             11.7             -7.3
H16   0.298   -1.338  1.683   3.6              -0.1             -1.3
H17   -0.650  -2.339  0.581   9.0              13.5             1.1
H18   -1.850  -1.219  -1.354  -7.6             -31.9            -16.3
H19   -2.940  0.772   -2.181  -11.5            4.5              -11.0
H20   -2.526  2.980   -1.137  10.1             -13.0            8.2
H21   -0.924  3.083   0.810   3.4              13.9             3.6
H22   0.153   1.105   1.596   10.9             -4.8             13.6

C/C=C/OO:

Energy above the relaxed shape: 4.1 kcal/mol

atom  x (Å)   y (Å)   z (Å)   Fx (kcal/mol/Å)  Fy (kcal/mol/Å)  Fz (kcal/mol/Å)
C1    0.521   -1.624  -0.272  0.9              1.3              8.8
C2    -0.107  -0.313  0.081   -70.2            -29.4            32.4
C3    0.429   0.865   -0.059  26.6             10.4             -11.7
O4    -0.019  2.110   0.223   -22.7            0.1              14.2
O5    -1.333  1.974   0.882   -4.0             17.2             -29.0
H6    0.658   -2.249  0.615   -1.8             2.7              -1.0
H7    -0.086  -2.195  -0.964  -4.8             -0.4             -3.3
H8    1.491   -1.497  -0.718  10.0             3.1              -5.2
H9    -1.136  -0.336  0.574   34.4             -3.3             -18.7
H10   1.408   0.949   -0.461  18.9             7.4              -8.7
H11   -1.892  2.310   0.136   12.9             -9.2             22.3